Conformers (calculated, gas phase, atoms numbered as in the SMILES, hydrogens last, ±0.4 kJ/mol)

Nc1cccc(CC(F)F)c1:

| conformer | shape | ΔE (kJ/mol) |
| --- | --- | --- |
| 1 | H12-N1-C2-C3 159°; C5-C6-C7-C8 97°; C6-C7-C8-F9 68° | 0.0 |
| 2 | H12-N1-C2-C3 -26°; C5-C6-C7-C8 -84°; C6-C7-C8-F9 -175° | 0.7 |
| 3 | H12-N1-C2-C3 -155°; C5-C6-C7-C8 93°; C6-C7-C8-F9 -58° | 3.7 |
| 4 | H12-N1-C2-C3 -27°; C5-C6-C7-C8 -83°; C6-C7-C8-F9 60° | 5.0 |
| 5 | H12-N1-C2-C3 -155°; C5-C6-C7-C8 6°; C6-C7-C8-F9 -62° | 13.3 |

O=C(N[C@H]1C[C@H]2COO[C@@H]2C1)c1ncnc2ncnnc12:

| conformer | shape | ΔE (kJ/mol) |
| --- | --- | --- |
| 1 | O1-C2-N3-C4 0°; C2-N3-C4-C5 -65°; O1-C2-C12-N13 3°; hydrogen bond N3-H···N20 1.94 Å | 0.0 |
| 2 | O1-C2-N3-C4 -3°; C2-N3-C4-C5 163°; O1-C2-C12-N13 -10°; hydrogen bond N3-H···N20 1.95 Å | 1.1 |
| 3 | O1-C2-N3-C4 4°; C2-N3-C4-C5 -66°; O1-C2-C12-N13 -143° | 2.2 |
| 4 | O1-C2-N3-C4 3°; C2-N3-C4-C5 73°; O1-C2-C12-N13 8°; hydrogen bond N3-H···N20 1.95 Å | 2.3 |
| 5 | O1-C2-N3-C4 -6°; C2-N3-C4-C5 163°; O1-C2-C12-N13 143° | 3.6 |

O=C(N[C@H]1C[C@@H]2COO[C@H]2C1)c1ncnc2ncnnc12:

| conformer | shape | ΔE (kJ/mol) |
| --- | --- | --- |
| 1 | O1-C2-N3-C4 0°; C2-N3-C4-C5 74°; O1-C2-C12-N13 1°; hydrogen bond N3-H···N20 1.94 Å | 0.0 |
| 2 | O1-C2-N3-C4 2°; C2-N3-C4-C5 -57°; O1-C2-C12-N13 3°; hydrogen bond N3-H···N20 1.94 Å | 0.6 |
| 3 | O1-C2-N3-C4 5°; C2-N3-C4-C5 75°; O1-C2-C12-N13 -141° | 2.3 |
| 4 | O1-C2-N3-C4 4°; C2-N3-C4-C5 -58°; O1-C2-C12-N13 -144° | 2.9 |
| 5 | O1-C2-N3-C4 -4°; C2-N3-C4-C5 166°; O1-C2-C12-N13 -11°; hydrogen bond N3-H···N20 1.95 Å | 3.1 |